Reaction energies (computed, isolated molecules, 298.15 K, machine-learned potential, ±3 kJ/mol)

{"reaction": "c1nc2cnnnc2o1 + ClCl → Clc1nc2cnnnc2o1 + Cl", "type": "chlorination of the aromatic ring", "delta_h_kj_per_mol": -106.6, "gibbs_energy_of_reaction_kj_per_mol": -104.5}
{"reaction": "c1nc2cnnnc2o1 + ClCl → Clc1nnnc2ocnc12 + Cl", "type": "chlorination of the aromatic ring", "delta_h_kj_per_mol": -116.4, "gibbs_energy_of_reaction_kj_per_mol": -114.4}
{"reaction": "c1nc2cnnnc2o1 + O[N+](=O)[O-] → O=[N+]([O-])c1nc2cnnnc2o1 + O", "type": "nitration of the aromatic ring with nitric acid", "delta_h_kj_per_mol": -60.5, "gibbs_energy_of_reaction_kj_per_mol": -55.8}
{"reaction": "c1nc2cnnnc2o1 + O[N+](=O)[O-] → O=[N+]([O-])c1nnnc2ocnc12 + O", "type": "nitration of the aromatic ring with nitric acid", "delta_h_kj_per_mol": -79.8, "gibbs_energy_of_reaction_kj_per_mol": -75.3}
{"reaction": "CCCOS(=O)(=O)OC + C → CCC + COS(=O)(=O)OC", "type": "exchange of groups with methane", "delta_h_kj_per_mol": 26.8, "gibbs_energy_of_reaction_kj_per_mol": 20.4}
{"reaction": "CCCOS(=O)(=O)OC + C → CC + CCOS(=O)(=O)OC", "type": "exchange of groups with methane", "delta_h_kj_per_mol": 13.6, "gibbs_energy_of_reaction_kj_per_mol": 9.5}
{"reaction": "CCCOS(=O)(=O)OC + ClCl → CCC(Cl)OS(=O)(=O)OC + Cl", "type": "chlorination of a saturated carbon", "delta_h_kj_per_mol": -125.1, "gibbs_energy_of_reaction_kj_per_mol": -120.8}
{"reaction": "CCCOS(=O)(=O)OC + O → CCCOS(=O)(=O)O + CO", "type": "hydrolysis of the sulfonate or sulfate", "delta_h_kj_per_mol": 23.8, "gibbs_energy_of_reaction_kj_per_mol": 18.2}
{"reaction": "CC(=O)NC1C=C1 + Cl → CC(=O)NC1CC1Cl", "type": "addition of hydrogen chloride to the C=C bond", "delta_h_kj_per_mol": -148.1, "gibbs_energy_of_reaction_kj_per_mol": -101.5}
{"reaction": "CC(=O)NC1C=C1 + Br → CC(=O)NC1CC1Br", "type": "addition of hydrogen bromide to the C=C bond", "delta_h_kj_per_mol": -155.6, "gibbs_energy_of_reaction_kj_per_mol": -108.9}
{"reaction": "CC(=O)NC1C=C1 + C → CC + O=CNC1C=C1", "type": "exchange of groups with methane", "delta_h_kj_per_mol": 35.8, "gibbs_energy_of_reaction_kj_per_mol": 35.3}
{"reaction": "CC(=O)NC1C=C1 + [H][H] → CC(=O)NC1CC1", "type": "hydrogenation of the C=C bond", "delta_h_kj_per_mol": -216.4, "gibbs_energy_of_reaction_kj_per_mol": -178.1}